## Calculated isomers (isolated molecules, 298.15 K)

### C9H11NO2 (±0.9 kJ/mol)

isomer,ΔH relative to the lowest isomer listed (kJ/mol)
CC(=O)C[N@@]1C[C@@H]1c1ccco1,0
CC(=O)C[N@@]1C[C@H]1c1ccco1,3

### C12H22N4 (±3 kJ/mol)

isomer,ΔH relative to the lowest isomer listed (kJ/mol)
CC(C)[C@@]1(NCc2c[nH]cn2)CCCCN1,0
NCC1(CCCc2cnn[nH]2)CCCCC1,42
CN(C)[C@@H]1CCNC[C@H]1CCc1cn[nH]c1,103
CC(C)[C@@H]1CC[C@@H]2C[C@H](/N=N/[C@H]3CN3)[C@@H]2N1,290

### C10H20N2 (±2 kJ/mol)

isomer,ΔH relative to the lowest isomer listed (kJ/mol)
CC[C@@]12CCCC[C@@H]1NCNC2,0
CC(C)[C@@H]1CN[C@H]2NCC[C@H]2C1,9
C1CCN[C@@H]2NCCC[C@@H]2CC1,30
C1CNC[C@@H]2CCCC[C@@H]2NC1,42
CN[C@@]12CCC[C@@H]1CCCN2C,45
C1CNC[C@@H]2CCNCC[C@H]2C1,59
C=CN1CCN(C(C)(C)C)CC1,95
CC(C)N1CCN(C2CC2)CC1,137

### C11H13NO2S (±1 kJ/mol)

isomer,ΔH relative to the lowest isomer listed (kJ/mol)
C=C[C@@H](OC/C=C/c1cccs1)C(N)=O,0
C=C[C@@H](OC/C=C\c1cccs1)C(N)=O,10